# Elephant cut from gallium nitride, Ga29N29, heated, 1.5 ps at each temperature, computed

| temperature (K) | bonds left from before heating | pieces | outcome |
| --- | --- | --- | --- |
| 300 | 94% | 2 | loses a piece |
| 700 | 93% | 2 | loses a piece |
| 1100 | 84% | 3 | loses a piece |
| 1600 | 66% | 4 | loses its order and sheds a piece |
| 2200 | 58% | 5 | falls to pieces |

Pieces at the end of 300 K: Ga29N27 and N2 (nitrogen)

# Horse cut from zinc sulfide, Zn14S14

Root-mean-square spreads of the atoms along three axes (Å): as cut 5.4 × 2.1 × 1.5, relaxed 3.6 × 1.7 × 1.6

Energy released: 24.7 eV, ±2%

# Spiral cut from table salt, Na12Cl12

Root-mean-square spreads of the atoms along three axes (Å): as cut 6.3 × 4.5 × 1.1, relaxed 4.2 × 1.9 × 1.4

Energy released: 15.2 eV, ±2%

As cut (Å):
Cl -8.27 5.51 10.96
Na -5.52 -5.51 5.54
Na -5.48 5.53 11.00
Cl -5.50 8.24 11.02
Na -2.77 -8.26 5.50
Cl -2.76 -5.46 5.49
Na -2.75 8.25 11.02
Cl -0.03 -8.27 5.49
Na 0.01 -5.50 5.53
Na -0.02 8.27 8.28
Cl 0.03 8.24 11.00
Cl 2.74 -5.53 5.50
Na 2.73 -5.46 8.25
Na 2.77 5.50 8.26
Cl 2.75 8.26 8.25
Na 2.72 8.26 11.00
Cl 5.53 -5.50 8.26
Cl 5.51 -2.71 5.47
Na 5.49 -2.77 8.25
Cl 5.51 0.01 8.23
Na 5.52 2.74 8.24
Cl 5.48 5.51 8.27
Na 8.26 -0.01 8.23
Cl 8.25 2.76 8.25

Relaxed (Å):
Cl (-0.82, 0.10, 8.91); Na (-2.56, -1.19, 7.46); Na (1.77, -0.65, 9.09); Cl (2.30, 1.64, 10.35); Na (-3.85, -5.35, 4.88); Cl (-3.32, -3.48, 6.53); Na (2.94, 4.00, 11.46); Cl (-3.30, -4.34, 2.68); Na (-2.71, -2.29, 4.11); Na (-0.16, 2.56, 9.89); Cl (0.41, 4.81, 11.19); Cl (-2.06, -0.03, 5.18); Na (-0.10, 1.18, 6.41); Na (3.02, 2.68, 7.88); Cl (0.44, 3.58, 7.43); Na (1.14, 5.66, 8.86); Cl (2.41, 0.30, 6.61); Cl (4.22, -1.55, 9.59); Na (4.81, -0.46, 7.33); Cl (5.67, 1.85, 8.19); Na (5.98, 4.02, 9.62); Cl (3.70, 5.14, 9.02); Na (4.84, 0.82, 10.66); Cl (5.41, 3.09, 11.95)